Distorted molecules, computed positions (Å), relaxed positions (Å), forces (kJ/mol/Å, ±0.9) and work on the way back, half of force times distance (kJ/mol). Atoms in the order of the SMILES, hydrogens last

## CC(=O)CN(C)C(=O)Cc1ccco1

atom x y z x0 y0 z0 Fx Fy Fz work
C1 0.467 1.600 -3.493 0.568 1.666 -3.516 507.3 113.7 -195.7 31.6
C2 0.107 1.134 -2.245 0.068 1.111 -2.214 -459.2 -595.1 447.3 22.7
O3 -0.515 0.004 -2.068 -0.413 0.006 -2.111 224.8 338.2 -95.9 13.9
C4 0.237 1.952 -0.967 0.199 2.034 -1.009 -70.6 196.0 -328.4 16.3
N5 0.102 1.346 0.233 0.073 1.340 0.247 33.3 -228.2 320.2 2.4
C6 -1.278 1.123 0.839 -1.262 1.201 0.794 -73.9 349.7 -440.0 22.9
C7 1.270 0.642 0.621 1.145 0.570 0.593 -671.4 -0.4 238.7 38.6
O8 2.220 0.485 -0.013 2.161 0.573 -0.084 418.7 31.4 -312.1 0.1
C9 1.046 -0.090 1.883 1.052 -0.261 1.857 327.3 -527.8 -130.8 47.8
C10 0.359 -1.477 1.713 0.267 -1.508 1.645 -266.4 -143.6 -389.9 27.7
C11 -0.274 -2.189 0.526 -0.298 -2.086 0.556 110.0 425.1 86.2 21.9
C12 -1.001 -3.346 0.999 -0.902 -3.301 1.021 647.3 651.1 435.3 51.5
C13 -0.578 -3.379 2.285 -0.655 -3.361 2.350 -231.0 -194.2 415.7 20.7
O14 0.066 -2.255 2.802 0.057 -2.272 2.755 17.6 -79.1 -167.0 4.5
H15 0.205 2.611 -3.605 0.210 2.685 -3.666 -44.3 137.1 -31.3 5.9
H16 1.689 1.674 -3.375 1.657 1.706 -3.476 -251.1 -13.2 -53.7 6.5
H17 0.275 1.032 -4.380 0.255 1.031 -4.339 -39.7 -50.2 1.4 0.5
H18 1.113 2.515 -1.029 1.164 2.536 -1.058 209.2 41.1 10.7 5.6
H19 -0.414 2.806 -1.074 -0.584 2.793 -1.077 -110.0 11.0 -5.5 9.3
H20 -1.409 0.694 1.753 -1.228 0.730 1.769 80.0 -117.0 243.8 7.1
H21 -1.696 2.272 0.958 -1.710 2.189 0.904 52.2 -288.6 -51.9 13.0
H22 -1.905 0.466 0.108 -1.889 0.592 0.141 98.1 148.4 102.0 11.8
H23 2.098 -0.425 2.113 2.078 -0.504 2.131 -71.3 48.4 18.5 -1.0
H24 0.730 0.369 2.705 0.616 0.314 2.677 -171.4 214.0 291.3 -0.2
H25 -0.349 -1.651 -0.503 -0.290 -1.689 -0.445 26.9 -121.3 188.0 8.6
H26 -1.483 -3.900 0.421 -1.441 -4.027 0.440 -393.8 -489.3 -405.7 18.9
H27 -0.953 -4.077 3.157 -0.902 -4.071 3.118 101.5 143.3 -191.1 6.7

Sum of the work: 415.4 kJ/mol. Energy above the relaxed shape: 430.0 kJ/mol

## O=[N+]([O-])COCCCO

atom x y z x0 y0 z0 Fx Fy Fz work
O1 3.251 -1.062 1.245 3.251 -1.062 1.245 -15.2 4.3 6.2 0.0
N2 2.077 -0.843 1.015 2.077 -0.843 1.015 18.4 -7.2 -23.4 0.0
O3 1.262 -0.408 1.810 1.262 -0.408 1.810 5.6 1.0 28.6 0.0
C4 1.628 -1.172 -0.414 1.628 -1.172 -0.414 -8.6 -2.2 -6.1 0.0
O5 0.324 -0.871 -0.633 0.324 -0.871 -0.633 5.7 -3.2 3.3 0.0
C6 0.085 0.519 -0.906 0.085 0.519 -0.906 -4.3 3.4 -3.3 0.0
C7 -1.404 0.753 -0.856 -1.404 0.753 -0.856 -0.3 -3.1 -3.6 0.0
C8 -2.002 0.395 0.498 -2.002 0.395 0.498 29.8 -16.0 11.2 0.0
O9 -1.376 1.094 1.559 -1.376 1.094 1.559 436.3 -248.4 146.4 0.0
H10 2.337 -0.628 -1.039 2.337 -0.628 -1.039 1.0 1.5 0.0 0.0
H11 1.783 -2.244 -0.497 1.783 -2.244 -0.497 1.0 0.2 1.4 0.0
H12 0.497 0.758 -1.890 0.497 0.758 -1.890 -0.1 -1.0 1.0 0.0
H13 0.585 1.130 -0.152 0.585 1.130 -0.152 -0.5 1.2 0.6 0.0
H14 -1.585 1.808 -1.066 -1.585 1.808 -1.066 1.0 1.3 0.1 0.0
H15 -1.895 0.166 -1.636 -1.895 0.166 -1.636 0.9 1.1 -1.3 0.0
H16 -3.053 0.675 0.513 -3.053 0.675 0.513 -4.8 4.8 2.8 0.0
H17 -1.939 -0.683 0.657 -1.939 -0.683 0.657 -5.4 -0.2 -5.5 0.0
H18 -0.337 0.471 1.862 -0.577 0.614 1.792 -460.6 262.4 -158.4 79.6

Sum of the work: 79.6 kJ/mol. Energy above the relaxed shape: 110.2 kJ/mol

## C#CCC[C@@H](CC=O)SC

atom x y z x0 y0 z0 Fx Fy Fz work
C1 3.251 -0.719 0.313 3.139 -0.794 0.366 -1214.1 -723.5 -445.6 83.3
C2 2.026 -1.568 -0.174 2.148 -1.357 -0.028 1422.1 863.1 625.4 223.5
C3 0.863 -2.072 -0.611 0.927 -1.997 -0.514 -252.6 -583.5 288.1 -16.0
C4 0.025 -1.093 -1.210 0.015 -1.018 -1.254 -437.2 257.1 -545.1 23.8
C5 -0.372 0.247 -0.491 -0.451 0.149 -0.387 -665.6 -925.7 -197.7 61.4
C6 -1.217 1.124 -1.145 -1.233 1.163 -1.206 -320.3 264.9 -544.1 24.3
C7 -1.344 2.536 -0.608 -1.448 2.476 -0.505 -94.4 -53.6 594.4 37.1
O8 -0.882 2.803 0.590 -0.873 2.815 0.501 -134.7 -50.7 -529.9 22.7
S9 -1.502 -0.373 1.195 -1.474 -0.438 1.006 -465.4 -334.3 -888.8 88.3
C10 -0.611 0.135 2.320 -0.480 0.117 2.405 943.0 257.6 496.0 80.5
H11 4.121 -0.289 0.610 4.020 -0.314 0.714 218.4 72.5 59.6 -8.8
H12 1.311 -3.005 -1.066 1.195 -2.820 -1.177 -138.5 75.3 -121.1 21.7
H13 0.254 -2.710 0.266 0.384 -2.422 0.330 128.2 186.3 -144.8 30.5
H14 0.536 -0.751 -2.190 0.546 -0.619 -2.122 -54.1 -30.5 119.6 1.8
H15 -1.045 -1.540 -1.687 -0.855 -1.564 -1.626 264.1 84.0 146.7 28.6
H16 0.231 0.594 0.074 0.414 0.642 0.054 803.0 453.5 620.5 78.2
H17 -0.807 1.352 -2.156 -0.707 1.395 -2.140 47.0 -6.1 -5.4 2.2
H18 -2.243 0.669 -1.677 -2.208 0.768 -1.502 198.2 108.7 211.9 27.4
H19 -2.203 3.156 -1.015 -2.167 3.160 -0.989 141.5 -14.9 -3.0 2.5
H20 -0.601 1.163 2.484 -0.384 1.199 2.385 62.0 220.7 -54.5 13.4
H21 0.522 -0.249 2.552 0.501 -0.353 2.389 -215.7 61.2 -114.7 8.4
H22 -0.979 -0.050 3.211 -1.011 -0.189 3.303 -235.0 -182.1 432.5 36.3

Sum of the work: 871.0 kJ/mol. Energy above the relaxed shape: 964.8 kJ/mol

## NC(=O)CSSCOC(F)(F)F

atom x y z x0 y0 z0 Fx Fy Fz work
N1 -0.710 0.478 -1.629 -0.710 0.478 -1.629 -155.1 -108.4 -37.5 0.0
C2 -1.399 -0.684 -1.710 -1.399 -0.684 -1.710 -592.2 30.9 -132.1 0.0
O3 -2.940 -0.757 -2.047 -2.585 -0.740 -1.969 831.2 52.3 181.7 155.1
C4 -0.609 -1.965 -1.492 -0.609 -1.965 -1.492 -84.5 21.7 -18.1 0.0
S5 0.894 -1.871 -0.488 0.894 -1.871 -0.488 -1.6 13.3 0.7 0.0
S6 0.166 -1.770 1.411 0.166 -1.770 1.411 -0.6 -1.5 1.7 0.0
C7 0.063 -0.008 1.721 0.063 -0.008 1.721 4.0 1.8 -0.2 0.0
O8 1.383 0.535 1.873 1.383 0.535 1.873 -1.4 0.0 -2.6 0.0
C9 1.512 1.816 1.504 1.512 1.816 1.504 0.0 0.4 9.3 0.0
F10 0.640 2.619 2.120 0.640 2.619 2.120 0.2 -1.4 -0.6 0.0
F11 1.316 1.990 0.186 1.316 1.990 0.186 -2.2 -0.5 -7.0 0.0
F12 2.733 2.213 1.791 2.733 2.213 1.791 0.9 -0.2 -0.8 0.0
H13 -1.183 1.326 -1.882 -1.183 1.326 -1.882 -7.8 8.0 0.7 0.0
H14 0.280 0.492 -1.460 0.280 0.492 -1.460 13.6 -12.5 7.5 0.0
H15 -1.285 -2.708 -1.080 -1.285 -2.708 -1.080 0.3 -3.1 -2.1 0.0
H16 -0.273 -2.318 -2.469 -0.273 -2.318 -2.469 -2.2 -0.2 -2.6 0.0
H17 -0.480 0.102 2.659 -0.480 0.102 2.659 -1.4 -0.6 -0.8 0.0
H18 -0.466 0.491 0.914 -0.466 0.491 0.914 -1.2 0.0 3.1 0.0

Sum of the work: 155.1 kJ/mol. Energy above the relaxed shape: 234.3 kJ/mol

## C=CC[C@@H]1O[C@@H]1S(C)(=O)=O

atom x y z x0 y0 z0 Fx Fy Fz work
C1 1.415 -2.636 1.833 1.428 -2.638 1.840 17.6 -5.4 50.4 0.3
C2 1.092 -1.484 1.249 1.083 -1.477 1.287 -70.5 64.5 83.6 2.1
C3 1.077 -1.236 -0.241 1.108 -1.208 -0.188 216.4 116.1 118.6 8.1
C4 -0.286 -1.029 -0.737 -0.292 -1.042 -0.715 -117.2 -83.4 -16.6 0.7
O5 -0.488 -0.200 -1.863 -0.503 -0.197 -1.858 -43.4 44.4 -59.3 0.2
C6 -1.142 0.169 -0.669 -1.107 0.175 -0.634 173.8 73.8 90.0 4.8
S7 -0.568 1.712 0.146 -0.564 1.696 0.113 -5.4 -74.5 -264.3 4.9
C8 -1.145 2.901 -1.071 -1.122 2.881 -1.067 77.6 -47.7 110.3 1.6
O9 -1.337 1.821 1.318 -1.332 1.828 1.315 -86.9 22.0 162.8 -0.4
O10 0.857 1.754 0.173 0.864 1.757 0.156 21.1 11.1 10.9 0.0
H11 1.777 -3.447 1.228 1.768 -3.469 1.235 1.2 -36.7 -8.6 0.4
H12 1.389 -2.795 2.926 1.392 -2.783 2.909 0.5 24.9 -77.9 0.8
H13 0.758 -0.650 1.913 0.752 -0.658 1.916 23.4 -56.7 -73.6 0.0
H14 1.584 -2.078 -0.725 1.565 -2.049 -0.713 -33.8 16.0 -17.9 0.4
H15 1.698 -0.303 -0.396 1.678 -0.308 -0.402 -70.2 -98.9 -13.2 1.0
H16 -0.874 -1.952 -0.788 -0.873 -1.959 -0.758 11.0 16.9 -1.4 -0.1
H17 -2.200 0.094 -0.579 -2.190 0.099 -0.588 -71.9 -14.7 -21.9 -0.3
H18 -2.200 2.840 -1.143 -2.204 2.827 -1.146 -96.3 -16.1 -7.1 0.3
H19 -0.866 3.865 -0.681 -0.816 3.851 -0.683 23.5 35.2 -7.5 0.3
H20 -0.658 2.638 -1.985 -0.638 2.673 -2.017 29.7 9.6 -57.4 1.4

Sum of the work: 26.8 kJ/mol. Energy above the relaxed shape: 26.9 kJ/mol